Computed deprotonation enthalpies of CSc1cc(C(F)(F)F)nc(CO)n1 (gas phase, 298.15 K, from a machine-learned potential, ±0.6 kcal/mol)

ion formed: atom | deprotonation enthalpy (kcal/mol)
CSc1cc(C(F)(F)F)nc(C[O-])n1: O | 366.7